A relaxed molecule, calculated positions (Å). Atoms in the order of the SMILES, hydrogens last

C=Cc1ccno1

Angles: C1–C2–C3 124°, C2–C3–C4 132°, C2–C3–O7 119°, C4–C3–O7 110°, C3–C4–C5 104°, C4–C5–N6 112°, C5–N6–O7 105°, C3–O7–N6 110°

atom x y z
C1 -1.44 -0.43 1.79
C2 -0.99 -0.76 0.58
C3 0.05 -0.02 -0.12
C4 0.63 -0.21 -1.33
C5 1.57 0.85 -1.42
N6 1.56 1.61 -0.35
O7 0.59 1.05 0.48
H8 -2.22 -1.01 2.26
H9 -1.05 0.42 2.33
H10 -1.38 -1.61 0.05
H11 0.42 -0.98 -2.05
H12 2.26 1.09 -2.21